Calculated reaction enthalpies from bond strengths (gas phase, 298.15 K, bond dissociation enthalpies in kcal/mol, ±0.6 kcal/mol)

Fc1cc2cccc(C(F)(F)F)c2[nH]1 + water, O → OC(F)(F)F + Fc1cc2ccccc2[nH]1
Broken: C-C in Fc1cc2cccc(C(F)(F)F)c2[nH]1 112.0, O-H in water, O 118.6
Formed: C-O in OC(F)(F)F 114.6, C-H in Fc1cc2ccccc2[nH]1 113.7
ΔH = 230.6 - 228.3 = 2.3 kcal/mol